Conformers of C=C(C)[C@@H](C=O)CC#CC (calculated, isolated molecules, atoms numbered as in the SMILES, hydrogens last, from a machine-learned potential, ±0.1 kcal/mol)

{"conformer": "1", "shape": "C1-C2-C4-C5 101°; C2-C4-C5-O6 119°; C2-C4-C7-C8 59°", "delta_e_kcal_per_mol": 0.00}
{"conformer": "2", "shape": "C1-C2-C4-C5 -103°; C2-C4-C5-O6 -94°; C2-C4-C7-C8 177°", "delta_e_kcal_per_mol": 0.82}
{"conformer": "3", "shape": "C1-C2-C4-C5 -98°; C2-C4-C5-O6 -100°; C2-C4-C7-C8 63°", "delta_e_kcal_per_mol": 1.74}
{"conformer": "4", "shape": "C1-C2-C4-C5 -83°; C2-C4-C5-O6 126°; C2-C4-C7-C8 63°", "delta_e_kcal_per_mol": 1.74}
{"conformer": "5", "shape": "C1-C2-C4-C5 113°; C2-C4-C5-O6 -7°; C2-C4-C7-C8 170°", "delta_e_kcal_per_mol": 1.93}